**Computed geometry (isolated molecules, Å, at the energy minimum)**

22
C7H13NO
H 1.847 -2.185 2.226
H 1.030 -0.374 3.631
N 0.878 -0.469 1.555
H -2.257 0.115 -2.773
H 0.176 -0.421 -2.692
C 0.001 -0.063 0.510
H -0.625 -0.656 3.054
C 0.546 0.452 -0.743
H -0.563 1.701 -3.776
H 0.127 0.948 2.881
C -1.640 0.695 -2.104
H 0.225 -2.500 1.585
C -0.632 1.636 -2.702
C 1.136 -1.896 1.456
O -0.026 1.329 0.243
H -2.112 1.012 -1.186
C -0.179 0.365 -2.039
H -0.447 2.554 -2.164
H 1.627 0.527 -0.794
H -0.992 -0.524 0.498
C 0.315 -0.122 2.850
H 1.566 -2.123 0.482

Structure: CN(C)[C@H]1O[C@@H]1C1CC1

41
C14H25NS
H -0.307 2.744 -0.710
N 0.255 -1.750 -2.767
H -1.006 0.603 1.299
C 0.815 1.667 1.444
C 0.951 1.051 2.837
H -1.737 -2.200 -2.396
H 1.550 1.714 3.466
C 1.563 -0.343 2.886
H -0.114 -1.437 2.059
H 1.748 0.965 -1.315
H 2.227 -0.450 0.422
C -2.116 1.704 -1.145
S -3.331 0.521 -0.535
C -2.338 -0.925 -0.049
H -1.695 1.326 -2.072
H 1.775 1.657 0.921
C 1.302 -0.739 -2.544
C -0.288 1.016 0.588
C -1.031 2.128 -0.166
C 1.274 -0.987 0.446
H -0.047 1.022 3.286
C -1.036 -1.388 -2.195
C 0.204 -0.159 -0.300
H 2.199 -1.236 -2.173
H -2.965 -1.779 -0.313
H 1.572 -0.282 -3.498
H 0.203 1.039 -2.114
H -2.246 -0.926 1.036
H 1.385 -2.329 2.123
H -1.481 2.775 0.590
C 0.872 0.368 -1.582
H -0.671 -2.120 -0.269
H 1.438 -1.901 -0.127
H 0.546 -2.630 -2.365
H -2.722 2.571 -1.413
H 0.561 2.721 1.575
C 0.965 -1.347 1.903
H 2.635 -0.271 2.675
C -0.964 -1.148 -0.684
H 1.475 -0.729 3.904
H -1.422 -0.517 -2.725

Structure: C1CC[C@H]2CCSC[C@H]3CNCC[C@@]23CC1

41
C14H25NS
H -0.831 0.840 -1.815
H 1.009 1.995 0.589
H -1.075 -0.685 1.456
H -2.223 -1.070 -1.323
H -2.963 -1.356 0.225
H 2.132 0.193 2.145
H 1.266 2.140 -1.742
H 1.648 -1.494 -0.354
C 0.114 1.389 0.747
H -3.999 0.581 -0.250
S 0.969 -1.803 2.605
H 1.301 -3.364 0.842
H -2.470 1.182 1.746
C 0.221 0.088 -0.070
N 2.496 0.410 -1.937
H 3.054 -1.202 1.606
H -0.184 -2.573 -0.730
H 2.840 1.262 -0.014
C 2.058 -0.754 1.610
H -0.971 3.162 1.160
H 3.690 -0.240 -0.369
C -2.278 -0.687 -0.301
C 1.253 1.128 -2.175
C 2.744 0.285 -0.510
C -0.568 -2.368 0.273
H -1.502 -2.927 0.354
C -2.917 0.711 -0.321
C -0.917 -0.879 0.394
H 0.075 -0.637 -2.094
H 0.119 1.109 1.805
C -1.092 2.294 0.507
C 0.417 -2.944 1.320
H -1.074 2.684 -0.515
C 1.632 -0.530 0.159
H -3.193 2.485 0.831
H -2.746 1.196 -1.285
H -0.054 -3.755 1.873
C 0.102 0.331 -1.586
H 3.268 0.891 -2.378
C -2.463 1.675 0.770
H 1.111 1.235 -3.250

Structure: C1CC[C@H]2CCSC[C@@H]3CNCC[C@@]23CC1

46
C14H22N8OS
H 1.251 -3.097 0.920
H 0.198 -0.138 -3.895
C 0.625 2.904 1.060
C 1.942 3.277 1.274
H 1.325 -0.622 0.885
H -0.720 -3.980 -2.115
N 0.505 1.724 1.719
C -0.041 -0.146 -2.828
C -1.639 3.463 -0.036
H -1.222 -4.476 2.468
H -1.563 -2.730 -0.172
H 2.118 0.070 -2.606
H -0.789 0.615 -2.624
C 0.318 -2.530 0.831
C -0.594 0.785 1.801
H 0.842 -4.184 -1.325
H 1.205 0.904 -1.348
H -2.413 -3.791 1.583
C 1.235 0.012 -1.972
H -1.502 1.340 2.023
H -2.446 4.283 1.650
H -0.097 -2.423 1.835
N 0.301 4.864 -0.208
O -0.610 -1.411 -2.480
H -1.969 4.243 -0.723
N 1.590 5.239 0.003
H 3.407 4.835 0.848
C 1.261 -1.277 -1.144
N -0.913 -4.623 0.513
H -3.375 3.132 0.985
C -0.010 -3.507 -1.433
N -2.417 3.374 1.204
N 2.568 2.320 2.031
C 0.482 -2.220 -2.058
C 2.395 4.480 0.718
C 0.618 -1.153 0.246
C -0.635 -3.310 -0.062
S -0.891 -0.108 0.264
N 1.696 1.398 2.282
H -1.709 2.500 -0.546
N -1.788 -4.591 1.640
C -0.201 3.744 0.280
H 2.279 -1.638 -0.988
H 1.107 -2.462 -2.929
H -0.349 0.103 2.612
H -1.377 -5.192 -0.182

Structure: NCc1nncc2nnn(CS[C@H]3C[C@H](NN)C[C@H]4OCC[C@H]43)c12

46
C14H22N8OS
H -2.044 -1.666 1.968
H 1.911 1.098 -2.360
H 2.170 0.992 -0.592
H 0.443 3.432 1.497
N 1.461 -0.708 -1.463
H -0.465 -1.029 0.302
H 1.176 0.482 1.385
C -0.728 -0.340 3.027
N -2.962 0.232 2.156
N 1.719 -2.677 -0.592
C 1.462 2.563 3.231
H 0.095 -1.048 2.913
C -1.776 -0.599 1.938
N 1.434 0.497 -4.618
H -0.489 0.461 -3.825
N -3.726 -0.116 3.306
C 0.153 -0.191 -4.419
N 1.906 -1.412 -0.394
C -0.632 1.121 0.435
H -1.422 1.856 0.612
H -1.032 1.777 2.989
S -0.090 1.553 -1.247
C 1.126 2.611 1.720
C 0.429 1.274 1.504
N 0.173 -3.813 -3.740
H -2.030 -0.407 -0.200
O 0.840 1.388 3.767
C 1.507 0.740 -1.415
H -3.584 0.122 1.366
C -0.205 1.063 2.870
H 2.014 -0.043 -5.247
H 2.529 2.481 3.424
H 2.015 2.742 1.106
H -1.160 -0.495 4.016
H 1.274 1.388 -5.069
H -3.345 0.385 4.096
C 0.375 -1.473 -3.675
H 0.817 -4.944 -2.164
C 0.714 -3.939 -2.546
C 0.959 -1.561 -2.391
H -0.370 -0.447 -5.341
H -3.638 -1.110 3.506
N 0.016 -2.582 -4.295
C -1.232 -0.289 0.537
C 1.132 -2.813 -1.823
H 1.079 3.446 3.746

Structure: NCc1nncc2nnn(CS[C@H]3C[C@H](NN)C[C@H]4OCC[C@@H]43)c12

46
C14H22N8OS
N -2.106 0.921 -2.098
H 4.643 2.443 0.828
C -0.492 -3.833 0.650
C -0.828 -4.731 -0.564
H -2.368 -0.125 0.428
C -1.815 -1.508 -1.954
S 1.260 -1.035 0.430
H 2.834 0.077 1.787
C -0.988 -2.574 -1.280
H -4.035 1.277 -2.374
N 0.109 1.417 2.816
H -0.957 0.927 0.375
H -1.553 -5.508 -0.330
H -0.922 -4.212 1.575
C -1.087 -2.494 0.232
N 0.933 4.820 0.041
C 0.285 3.205 1.642
H -3.555 1.605 -0.847
H -0.309 0.006 -1.806
C -0.537 -1.174 0.754
C 0.153 4.463 1.040
N -0.402 2.594 2.659
H 0.072 -5.201 -0.965
H -0.586 5.184 1.360
C 1.758 -0.065 1.865
H 3.578 2.524 -1.346
C 3.179 1.950 -0.509
N 1.127 1.236 1.938
N 1.892 3.973 -0.417
H 1.496 -0.575 2.788
H -0.648 -1.108 1.838
C 1.263 2.345 1.167
C -1.336 -0.143 -1.458
O -1.416 -3.891 -1.566
H 2.759 1.019 -0.895
H 4.876 1.003 0.118
C -1.336 -0.052 0.075
H -2.866 -1.643 -1.697
H 0.069 -2.463 -1.579
H -1.647 1.809 -1.928
H -2.157 -2.493 0.466
H -1.719 -1.551 -3.038
C 2.080 2.770 0.095
N -3.452 0.954 -1.617
H 0.586 -3.748 0.782
N 4.167 1.604 0.519

Structure: NCc1nncc2nnn(CS[C@H]3C[C@H](NN)C[C@@H]4OCC[C@H]43)c12